Reaction thermochemistry, computed (isolated molecules, 298.15 K, ±0.03 eV)

reaction	type	heat of reaction (eV)	ΔG (eV)
CCCCC(C)C1CC1 + ClCl (chlorine) -> CCCCC(CCl)C1CC1 + Cl (hydrogen chloride)	chlorination of a saturated carbon	-1.246	-1.208
CCCCC(C)C1CC1 + [H][H] (hydrogen) -> CCCCC(C)CCC	opening of the three-membered ring with hydrogen	-1.502	-1.159
CCCCC(C)C1CC1 + [H][H] (hydrogen) -> CCCCC(C)C(C)C	opening of the three-membered ring with hydrogen	-1.539	-1.185
CCCCC(C)C1CC1 + ClCl (chlorine) -> CC(CCCCCl)C1CC1 + Cl (hydrogen chloride)	chlorination of a saturated carbon	-1.249	-1.200
CCCCC(C)C1CC1 + C (methane) -> CC(C)C1CC1 (isopropylcyclopropane) + CCCC (butane)	exchange of groups with methane	0.099	0.030
CCCCC(C)C1CC1 + C (methane) -> CCC (propane) + CCC(C)C1CC1	exchange of groups with methane	0.122	0.056
N#Cc1ccncc1N + C (methane) -> C#N (hydrogen cyanide) + Cc1ccncc1N	exchange of groups with methane	0.355	0.337
N#Cc1ccncc1N + ClCl (chlorine) -> N#Cc1c(N)cncc1Cl + Cl (hydrogen chloride)	chlorination of the aromatic ring	-1.173	-1.152
N#Cc1ccncc1N + ClCl (chlorine) -> N#Cc1ccnc(Cl)c1N + Cl (hydrogen chloride)	chlorination of the aromatic ring	-1.372	-1.347
N#Cc1ccncc1N + O[N+](=O)[O-] (nitric acid) -> N#Cc1ccnc([N+](=O)[O-])c1N + O (water)	nitration of the aromatic ring with nitric acid	-1.250	-1.190
N#Cc1ccncc1N + O[N+](=O)[O-] (nitric acid) -> N#Cc1c(N)cncc1[N+](=O)[O-] + O (water)	nitration of the aromatic ring with nitric acid	-1.002	-0.938
N#Cc1ccncc1N + O (water) -> NC(=O)c1ccncc1N	addition of water to the C≡N bond	-0.852	-0.345
OCC=CC(O)C1CC1 + O (water) -> OCCC(O)C(O)C1CC1	addition of water to the C=C bond	-0.659	-0.115
OCC=CC(O)C1CC1 + [H][H] (hydrogen) -> CC(C)C(O)C=CCO	opening of the three-membered ring with hydrogen	-1.630	-1.283
OCC=CC(O)C1CC1 + O (water) -> OCC(O)CC(O)C1CC1	addition of water to the C=C bond	-0.590	-0.048
OCC=CC(O)C1CC1 + Br (hydrogen bromide) -> OCCC(Br)C(O)C1CC1	addition of hydrogen bromide to the C=C bond	-0.801	-0.297
OCC=CC(O)C1CC1 + Cl (hydrogen chloride) -> OCC(Cl)CC(O)C1CC1	addition of hydrogen chloride to the C=C bond	-0.741	-0.235
OCC=CC(O)C1CC1 + [H][H] (hydrogen) -> CCCC(O)C=CCO	opening of the three-membered ring with hydrogen	-1.533	-1.201
OCC=CC(O)C1CC1 + [H][H] (hydrogen) -> OCCCC(O)C1CC1	hydrogenation of the C=C bond	-1.358	-0.917
OCC=CC(O)C1CC1 + ClCl (chlorine) -> OCC=CC(O)C1CC1Cl + Cl (hydrogen chloride)	chlorination of a saturated carbon	-1.212	-1.192
C=C=CP(C)C + [H][H] (hydrogen) -> C=CCP(C)C	hydrogenation of the C=C bond	-1.647	-1.264
C=C=CP(C)C + [H][H] (hydrogen) -> CC=CP(C)C	hydrogenation of the C=C bond	-1.726	-1.357
C=C=CP(C)C + Cl (hydrogen chloride) -> C=C(Cl)CP(C)C	addition of hydrogen chloride to the C=C bond	-1.058	-0.560
C=C=CP(C)C + C=CC=C (1,3-butadiene) -> C=C1CC=CCC1P(C)C	Diels-Alder reaction with 1,3-butadiene	-2.116	-1.457
C=C=CP(C)C + O (water) -> C=C(O)CP(C)C	addition of water to the C=C bond	-1.074	-0.575
C=C=CP(C)C + C=CC=C (1,3-butadiene) -> CP(C)C=C1CC=CCC1	Diels-Alder reaction with 1,3-butadiene	-2.163	-1.520
C=C=CP(C)C + ClCl (chlorine) -> C=C=CP(C)CCl + Cl (hydrogen chloride)	chlorination of a saturated carbon	-1.161	-1.129
C=C=CP(C)C + Br (hydrogen bromide) -> C=C(Br)CP(C)C	addition of hydrogen bromide to the C=C bond	-1.097	-0.595
NC=CC=CC(F)F + C=CC=C (1,3-butadiene) -> NC=CC1CC=CCC1C(F)F	Diels-Alder reaction with 1,3-butadiene	-1.565	-0.894
NC=CC=CC(F)F + BrBr (bromine) -> NC(Br)C(Br)C=CC(F)F	addition of bromine to the C=C bond	-0.958	-0.451
NC=CC=CC(F)F + Br (hydrogen bromide) -> NC(Br)CC=CC(F)F	addition of hydrogen bromide to the C=C bond	-0.490	-0.012
NC=CC=CC(F)F + BrBr (bromine) -> NC=CC(Br)C(Br)C(F)F	addition of bromine to the C=C bond	-0.942	-0.431
NC=CC=CC(F)F + C (methane) -> C=CN + CC=CC(F)F	exchange of groups with methane	0.393	0.305
NC=CC=CC(F)F + [H][H] (hydrogen) -> NC=CCCC(F)F	hydrogenation of the C=C bond	-1.123	-0.719
NC=CC=CC(F)F + C (methane) -> C=CC=CN + CC(F)F	exchange of groups with methane	0.133	0.061
NC=CC=CC(F)F + O (water) -> NC=CC(O)CC(F)F	addition of water to the C=C bond	-0.291	0.199
COc1csc(C#N)n1 + ClCl (chlorine) -> COc1nc(C#N)sc1Cl + Cl (hydrogen chloride)	chlorination of the aromatic ring	-0.993	-0.980
COc1csc(C#N)n1 + ClCl (chlorine) -> N#Cc1nc(OCCl)cs1 + Cl (hydrogen chloride)	chlorination of a saturated carbon	-1.260	-1.226
COc1csc(C#N)n1 + O (water) -> COc1csc(C(N)=O)n1	addition of water to the C≡N bond	-1.086	-0.605
COc1csc(C#N)n1 + O[N+](=O)[O-] (nitric acid) -> COc1nc(C#N)sc1[N+](=O)[O-] + O (water)	nitration of the aromatic ring with nitric acid	-0.904	-0.846
CCS(=O)(=O)O + ClCl (chlorine) -> CC(Cl)S(=O)(=O)O + Cl (hydrogen chloride)	chlorination of a saturated carbon	-1.117	-1.080
CCS(=O)(=O)O + ClCl (chlorine) -> O=S(=O)(O)CCCl + Cl (hydrogen chloride)	chlorination of a saturated carbon	-1.155	-1.108
CCS(=O)(=O)O + C (methane) -> CC (ethane) + CS(=O)(=O)O	exchange of groups with methane	0.158	0.124
CC(=O)C(O)C(F)(F)F + C (methane) -> CC(C)=O (acetone) + OCC(F)(F)F	exchange of groups with methane	0.159	0.029
CC(=O)C(O)C(F)(F)F + [H][H] (hydrogen) -> CC(O)C(O)C(F)(F)F	hydrogenation of the C=O bond	-0.712	-0.314
CC(=O)C(O)C(F)(F)F + NO (hydroxylamine) -> CC(=NO)C(O)C(F)(F)F + O (water)	oxime formation	-0.459	-0.399
CC(=O)C(O)C(F)(F)F + ClCl (chlorine) -> CC(=O)C(O)(Cl)C(F)(F)F + Cl (hydrogen chloride)	chlorination of a saturated carbon	-1.228	-1.185
CC(=O)C(O)C(F)(F)F + ClCl (chlorine) -> O=C(CCl)C(O)C(F)(F)F + Cl (hydrogen chloride)	chlorination of a saturated carbon	-0.990	-0.958
CC(=O)C(O)C(F)(F)F -> CC(=O)C(=O)C(F)(F)F + [H][H] (hydrogen)	loss of hydrogen from the alcohol	1.268	0.859
CC(=O)C(O)C(F)(F)F + O (water) -> CC(O)(O)C(O)C(F)(F)F	hydration of the carbonyl group	-0.235	0.295
CC(=O)C(O)C(F)(F)F + CO (methanol) -> COC(C)(O)C(O)C(F)(F)F	addition of methanol to the carbonyl group	-0.398	0.199
CCc1coc(Cl)n1 + C (methane) -> CC (ethane) + Cc1coc(Cl)n1	exchange of groups with methane	0.111	0.077
CCc1coc(Cl)n1 + ClCl (chlorine) -> CCc1nc(Cl)oc1Cl + Cl (hydrogen chloride)	chlorination of the aromatic ring	-1.104	-1.086
CCc1coc(Cl)n1 + ClCl (chlorine) -> CC(Cl)c1coc(Cl)n1 + Cl (hydrogen chloride)	chlorination of a saturated carbon	-1.275	-1.238
CCc1coc(Cl)n1 + O[N+](=O)[O-] (nitric acid) -> CCc1nc(Cl)oc1[N+](=O)[O-] + O (water)	nitration of the aromatic ring with nitric acid	-0.989	-0.928
CCc1coc(Cl)n1 + ClCl (chlorine) -> ClCCc1coc(Cl)n1 + Cl (hydrogen chloride)	chlorination of a saturated carbon	-1.237	-1.206
O=[N+]([O-])CN=CCBr + C (methane) -> C=NC[N+](=O)[O-] + CCBr (bromoethane)	exchange of groups with methane	0.280	0.189
O=[N+]([O-])CN=CCBr + Cl (hydrogen chloride) -> O=[N+]([O-])CN=CCCl + Br (hydrogen bromide)	exchange of bromine for chlorine	0.116	0.111
O=[N+]([O-])CN=CCBr + N (ammonia) -> NCC=NC[N+](=O)[O-] + Br (hydrogen bromide)	exchange of bromine for amino	0.121	0.135
O=[N+]([O-])CN=CCBr + C (methane) -> CBr (bromomethane) + CC=NC[N+](=O)[O-]	exchange of groups with methane	0.045	-0.019
O=[N+]([O-])CN=CCBr + ClCl (chlorine) -> O=[N+]([O-])C(Cl)N=CCBr + Cl (hydrogen chloride)	chlorination of a saturated carbon	-1.165	-1.131
O=[N+]([O-])CN=CCBr + 3 [H][H] (hydrogen) -> NCN=CCBr + 2 O (water)	reduction of the nitro group with hydrogen	-4.730	-4.578
O=[N+]([O-])CN=CCBr + [H][H] (hydrogen) -> O=[N+]([O-])CNCCBr	hydrogenation of the C=N bond	-1.247	-0.841
O=[N+]([O-])CN=CCBr + ClCl (chlorine) -> O=[N+]([O-])CN=CC(Cl)Br + Cl (hydrogen chloride)	chlorination of a saturated carbon	-1.060	-1.028
NC1CCCC(S)O1 + ClCl (chlorine) -> NC1OC(S)CCC1Cl + Cl (hydrogen chloride)	chlorination of a saturated carbon	-1.167	-1.146
NC1CCCC(S)O1 + ClCl (chlorine) -> NC1CCC(Cl)C(S)O1 + Cl (hydrogen chloride)	chlorination of a saturated carbon	-1.281	-1.247
C#CC=CCNC(C)=O + Br (hydrogen bromide) -> C#CC(Br)CCNC(C)=O	addition of hydrogen bromide to the C=C bond	-0.578	-0.096
C#CC=CCNC(C)=O + C (methane) -> C#CC (propyne) + C=CCNC(C)=O	exchange of groups with methane	0.266	0.204
C#CC=CCNC(C)=O + ClCl (chlorine) -> C#CC=CC(Cl)NC(C)=O + Cl (hydrogen chloride)	chlorination of a saturated carbon	-1.279	-1.256
C#CC=CCNC(C)=O + O (water) -> C#CCC(O)CNC(C)=O	addition of water to the C=C bond	-0.532	-0.005
C#CC=CCNC(C)=O + O (water) -> C#CC(O)CCNC(C)=O	addition of water to the C=C bond	-0.419	0.126
C#CC=CCNC(C)=O + Br (hydrogen bromide) -> C#CCC(Br)CNC(C)=O	addition of hydrogen bromide to the C=C bond	-0.698	-0.224
C#CC=CCNC(C)=O + O (water) -> C#CC=CCN + CC(=O)O (acetic acid)	hydrolysis of the C(=O)-N bond	0.248	0.191
C#CC=CCNC(C)=O + Cl (hydrogen chloride) -> C#CCC(Cl)CNC(C)=O	addition of hydrogen chloride to the C=C bond	-0.617	-0.147